Isomers (computed, isolated molecules, 298.15 K)

**C7H8F2O (±0.009 eV)**

isomer,relative enthalpy (eV)
C#CC/C=C/[C@@H](O)C(F)F,0.000
C#CC/C=C\[C@@H](O)C(F)F,0.105

**C11H19NO (±0.01 eV)**

isomer,relative enthalpy (eV)
CC(=O)N/C(=C\C(C)(C)C)C1CC1,0.000
CC(=O)N/C(=C/C(C)(C)C)C1CC1,0.067

**C5H10FN7 (±0.01 eV)**

isomer,relative enthalpy (eV)
C/C=C(/NN)N(CF)c1nnn[nH]1,0.000
C/C=C(\NN)N(CF)c1nnn[nH]1,0.009

**C10H15N2O3PS (±0.03 eV)**

isomer,relative enthalpy (eV)
CP(C)CC(=O)Nc1ccncc1S(C)(=O)=O,0.000
CC(=O)Nc1c(P(C)C)cncc1S(C)(=O)=O,0.109
CP(C)CC(=O)c1snc(NC[C@@H]2CO2)c1O,1.371

**C6H10F3NO (±0.009 eV)**

isomer,relative enthalpy (eV)
CN(C)[C@@H](O)/C=C/C(F)(F)F,0.000
CN(C)[C@@H](O)/C=C\C(F)(F)F,0.151

**C5H8BNO4 (±0.009 eV)**

isomer,relative enthalpy (eV)
CC(=O)[C@@H]1C(=O)N[C@@H]1B(O)O,0.000
CC(=O)[C@@H]1C(=O)N[C@H]1B(O)O,0.078

**C9H19NSi (±0.009 eV)**

isomer,relative enthalpy (eV)
CC(C)/C=C/C=N/[Si](C)(C)C,0.000
CC(C)/C=C/C=N\[Si](C)(C)C,0.076
CC(C)/C=C\C=N\[Si](C)(C)C,0.094
CC(C)/C=C\C=N/[Si](C)(C)C,0.176

**C12H12N2O2 (±0.03 eV)**

isomer,relative enthalpy (eV)
COc1ccc2ccc(NC(C)=O)cc2n1,0.000
COC(=O)c1ccc2nc(C3CC3)[nH]c2c1,0.666